Bonds broken and formed (computed, gas phase, 298.15 K, bond dissociation enthalpies in kcal/mol, machine-learned potential, ±0.6 kcal/mol):

CCOC(=O)c1cccc(C(C)C)c1 + S (hydrogen sulfide) -> CCOC(=O)c1cccc(S)c1 + CCC (propane)
Broken: C-C in CCOC(=O)c1cccc(C(C)C)c1 101.2, S-H in S (hydrogen sulfide) 90.9
Formed: C-S in CCOC(=O)c1cccc(S)c1 87.8, C-H in CCC (propane) 98.4
ΔH = 192.1 - 186.2 = 5.9 kcal/mol